Deprotonation enthalpy by substituent (calculated, isolated molecules, 298.15 K, ±0.4 kcal/mol):

substituent,molecule,product,deprotonation enthalpy (kcal/mol)
silyl,CC#CCC(=O)[SiH3],CC#C[CH-]C(=O)[SiH3],344.5
acetamido,CC#CCC(=O)NC(C)=O,CC#C[CH-]C(=O)NC(C)=O,346.2
formyl,CC#CCC(=O)C=O,CC#C[CH-]C(=O)C=O,339.5
H,CC#CCC=O,CC#C[CH-]C=O,350.6
fluoro,CC#CCC(=O)F,CC#C[CH-]C(=O)F,345.2
acetyl,CC#CCC(=O)C(C)=O,CC#C[CH-]C(=O)C(C)=O,342.0
bromo,CC#CCC(=O)Br,CC#C[CH-]C(=O)Br,334.5
acetoxy,CC#CCC(=O)OC(C)=O,CC#C[CH-]C(=O)OC(C)=O,341.6